# Electron affinities of radicals (computed, isolated molecules, 298.15 K, ±1.8 kJ/mol)

radical,anion,electron affinity (kJ/mol)
O=C[C](F)CC(F)(F)F,O=C[C-](F)CC(F)(F)F,211.2
[O]CCC(F)CCl,[O-]CCC(F)CCl,226.8
O=C(O)[CH]C(F)S,O=C(O)[CH-]C(F)S,243.2
[O]CC(F)Br,[O-]CC(F)Br,250.7
O=C(O)CC(F)[S],O=C(O)CC(F)[S-],318.7
[C]#CC(C)N=O,[C-]#CC(C)N=O,328.2
[C]#CC(CC=C)N=O,[C-]#CC(CC=C)N=O,337.6
[O]C(=O)CC(F)Cl,O=C([O-])CC(F)Cl,381.6
[O]C(=O)CC(F)Br,O=C([O-])CC(F)Br,385.2